**Conformers, calculated (isolated molecules, atoms numbered as in the SMILES, hydrogens last, from a machine-learned potential, ±0.4 kJ/mol)**

**C[C@H]1N[C@]2(C(=O)Nc3ccccc3Cl)OCC[C@@H]2C[C@@H]1C(F)(F)F**

conformer	shape	energy above the lowest (kJ/mol)
1	N3-C4-C5-O6 -153°; C4-C5-N7-C8 173°; C5-N7-C8-C9 6°; C19-C20-C21-F22 168°; C1 on C2 equatorial; C5 on C4 equatorial; O15 on C4 axial; C17 on C18 equatorial; C21 on C20 equatorial	0.00
2	N3-C4-C5-O6 67°; C4-C5-N7-C8 180°; C5-N7-C8-C9 -3°; C19-C20-C21-F22 -72°; C1 on C2 equatorial; C5 on C4 equatorial; O15 on C4 axial; C17 on C18 equatorial; C21 on C20 equatorial; hydrogen bond N7-H···O15 2.02 Å	1.81
3	N3-C4-C5-O6 65°; C4-C5-N7-C8 -178°; C5-N7-C8-C9 -2°; C19-C20-C21-F22 -72°; C1 on C2 equatorial; C5 on C4 equatorial; O15 on C4 axial; C17 on C18 equatorial; C21 on C20 equatorial; hydrogen bond N7-H···O15 2.03 Å	1.85
4	N3-C4-C5-O6 -161°; C4-C5-N7-C8 173°; C5-N7-C8-C9 6°; C19-C20-C21-F22 -63°; hydrogen bond N7-H···N3 2.09 Å	11.66

**C[C@H]1N[C@]2(C)CCCC[C@H]2C[C@]1(C#N)CC(=O)OC(F)(F)F**

conformer	shape	energy above the lowest (kJ/mol)
1	C11-C12-C15-C16 -65°; C12-C15-C16-O17 9°; C15-C16-O18-C19 -178°; C16-O18-C19-F20 -61°	0.00
2	C11-C12-C15-C16 53°; C12-C15-C16-O17 6°; C15-C16-O18-C19 -179°; C16-O18-C19-F20 -61°; C1 on C2 axial; C5 on C4 axial; C6 on C4 equatorial; C9 on C10 equatorial; C13 on C12 equatorial; C15 on C12 axial; N3 on C4 equatorial; C5 on C4 axial; C11 on C10 equatorial	2.01
3	C11-C12-C15-C16 57°; C12-C15-C16-O17 1°; C15-C16-O18-C19 -180°; C16-O18-C19-F20 -62°	3.14
4	C11-C12-C15-C16 52°; C12-C15-C16-O17 -94°; C15-C16-O18-C19 -175°; C16-O18-C19-F20 -63°	5.29

**C[C@H]1N[C@]2(C)CCCC[C@@H]2C[C@@]1(C#N)CC(=O)OC(F)(F)F**

conformer	shape	energy above the lowest (kJ/mol)
1	C11-C12-C15-C16 -179°; C12-C15-C16-O17 -9°; C15-C16-O18-C19 177°; C16-O18-C19-F20 -61°; C1 on C2 axial; C5 on C4 axial; C6 on C4 equatorial; C9 on C10 axial; C13 on C12 axial; C15 on C12 equatorial; N3 on C4 axial; C5 on C4 equatorial; C11 on C10 equatorial	0.00
2	C11-C12-C15-C16 -177°; C12-C15-C16-O17 -18°; C15-C16-O18-C19 177°; C16-O18-C19-F20 -61°; C1 on C2 axial; C5 on C4 axial; C6 on C4 equatorial; C9 on C10 axial; C13 on C12 axial; C15 on C12 equatorial; N3 on C4 axial; C5 on C4 equatorial; C11 on C10 equatorial	3.07
3	C11-C12-C15-C16 -56°; C12-C15-C16-O17 -6°; C15-C16-O18-C19 179°; C16-O18-C19-F20 -61°	3.99
4	C11-C12-C15-C16 65°; C12-C15-C16-O17 -1°; C15-C16-O18-C19 180°; C16-O18-C19-F20 -62°; hydrogen bond N3-H···O17 2.16 Å	4.25

**C[C@H]1N[C@@]2(C)CS[C@H]([C@@H](Cc3ncns3)[N+](=O)[O-])O[C@]12C(=O)O**

conformer	shape	energy above the lowest (kJ/mol)
1	S7-C8-C9-C10 64°; C8-C9-C10-C11 180°; C9-C10-C11-N12 66°; C8-C9-N16-O17 133°; O19-C20-C21-O22 149°; N3 on C4 equatorial; C5 on C4 axial; C9 on C8 equatorial; C21 on C20 axial; C2 on C20 equatorial; hydrogen bond O23-H···O19 2.12 Å	0.00
2	S7-C8-C9-C10 -171°; C8-C9-C10-C11 -56°; C9-C10-C11-N12 -41°; C8-C9-N16-O17 -68°; O19-C20-C21-O22 147°; N3 on C4 equatorial; C5 on C4 axial; C9 on C8 equatorial; C21 on C20 axial; C2 on C20 equatorial	0.30
3	S7-C8-C9-C10 60°; C8-C9-C10-C11 178°; C9-C10-C11-N12 72°; C8-C9-N16-O17 118°; O19-C20-C21-O22 136°; N3 on C4 equatorial; C5 on C4 axial; C9 on C8 equatorial; C21 on C20 axial; C2 on C20 equatorial	3.23
4	S7-C8-C9-C10 -61°; C8-C9-C10-C11 -171°; C9-C10-C11-N12 27°; C8-C9-N16-O17 -116°; O19-C20-C21-O22 137°; N3 on C4 equatorial; C5 on C4 axial; C9 on C8 equatorial; C21 on C20 axial; C2 on C20 equatorial	4.49
5	S7-C8-C9-C10 -61°; C8-C9-C10-C11 -169°; C9-C10-C11-N12 40°; C8-C9-N16-O17 63°; O19-C20-C21-O22 137°; N3 on C4 equatorial; C5 on C4 axial; C9 on C8 equatorial; C21 on C20 axial; C2 on C20 equatorial	4.49